# Enthalpies of homolysis, computed (isolated molecules, 298.15 K, ±0.4 kcal/mol)

## CC(C)C1=CC1P(C)C

{"bond": "C-H", "radicals_formed": "CC(C)C1=[C]C1P(C)C + [H] (hydrogen atom)", "enthalpy_of_homolysis_kcal_per_mol": 106.9}
{"bond": "C-H", "radicals_formed": "[CH2]C(C)C1=CC1P(C)C + [H] (hydrogen atom)", "enthalpy_of_homolysis_kcal_per_mol": 102.4}
{"bond": "C-C", "radicals_formed": "C[CH]C (isopropyl radical) + CP(C)C1[C]=C1", "enthalpy_of_homolysis_kcal_per_mol": 99.6}
{"bond": "C-H", "radicals_formed": "[CH2]P(C)C1C=C1C(C)C + [H] (hydrogen atom)", "enthalpy_of_homolysis_kcal_per_mol": 97.3}
{"bond": "C-H", "radicals_formed": "CC(C)C1=C[C]1P(C)C + [H] (hydrogen atom)", "enthalpy_of_homolysis_kcal_per_mol": 92.6}
{"bond": "C-H", "radicals_formed": "C[C](C)C1=CC1P(C)C + [H] (hydrogen atom)", "enthalpy_of_homolysis_kcal_per_mol": 80.8}
{"bond": "C-P", "radicals_formed": "CC(C)C1=C[CH]1 + C[P]C", "enthalpy_of_homolysis_kcal_per_mol": 73.4}
{"bond": "C-C", "radicals_formed": "[CH3] (methyl radical) + C[CH]C1=CC1P(C)C", "enthalpy_of_homolysis_kcal_per_mol": 73.1}
{"bond": "C-P", "radicals_formed": "C[P]C1C=C1C(C)C + [CH3] (methyl radical)", "enthalpy_of_homolysis_kcal_per_mol": 73.0}

## CC1=CC1

{"bond": "C-H", "radicals_formed": "CC1=[C]C1 + [H] (hydrogen atom)", "enthalpy_of_homolysis_kcal_per_mol": 108.2}
{"bond": "C-C", "radicals_formed": "[CH3] (methyl radical) + [C]1=CC1", "enthalpy_of_homolysis_kcal_per_mol": 102.1}
{"bond": "C-H", "radicals_formed": "CC1=C[CH]1 + [H] (hydrogen atom)", "enthalpy_of_homolysis_kcal_per_mol": 99.1}
{"bond": "C-H", "radicals_formed": "[CH2]C1=CC1 + [H] (hydrogen atom)", "enthalpy_of_homolysis_kcal_per_mol": 86.4}

## CC1=CC1C

{"bond": "C-H", "radicals_formed": "CC1=[C]C1C + [H] (hydrogen atom)", "enthalpy_of_homolysis_kcal_per_mol": 106.7}
{"bond": "C-C", "radicals_formed": "[CH3] (methyl radical) + CC1[C]=C1", "enthalpy_of_homolysis_kcal_per_mol": 100.5}
{"bond": "C-H", "radicals_formed": "C[C]1C=C1C + [H] (hydrogen atom)", "enthalpy_of_homolysis_kcal_per_mol": 98.1}
{"bond": "C-H", "radicals_formed": "[CH2]C1C=C1C + [H] (hydrogen atom)", "enthalpy_of_homolysis_kcal_per_mol": 96.6}
{"bond": "C-C", "radicals_formed": "CC1=C[CH]1 + [CH3] (methyl radical)", "enthalpy_of_homolysis_kcal_per_mol": 89.2}
{"bond": "C-H", "radicals_formed": "[CH2]C1=CC1C + [H] (hydrogen atom)", "enthalpy_of_homolysis_kcal_per_mol": 86.5}

## CC1=CC1CC#N

{"bond": "C-C", "radicals_formed": "[CH2]C1C=C1C + [C]#N", "enthalpy_of_homolysis_kcal_per_mol": 117.5}
{"bond": "C-H", "radicals_formed": "CC1=[C]C1CC#N + [H] (hydrogen atom)", "enthalpy_of_homolysis_kcal_per_mol": 108.4}
{"bond": "C-C", "radicals_formed": "[CH3] (methyl radical) + N#CCC1[C]=C1", "enthalpy_of_homolysis_kcal_per_mol": 103.2}
{"bond": "C-H", "radicals_formed": "CC1=C[C]1CC#N + [H] (hydrogen atom)", "enthalpy_of_homolysis_kcal_per_mol": 99.5}
{"bond": "C-H", "radicals_formed": "CC1=CC1[CH]C#N + [H] (hydrogen atom)", "enthalpy_of_homolysis_kcal_per_mol": 88.8}
{"bond": "C-H", "radicals_formed": "[CH2]C1=CC1CC#N + [H] (hydrogen atom)", "enthalpy_of_homolysis_kcal_per_mol": 87.7}
{"bond": "C-C", "radicals_formed": "CC1=C[CH]1 + [CH2]C#N", "enthalpy_of_homolysis_kcal_per_mol": 84.1}

## CCC1=CC1

{"bond": "C-H", "radicals_formed": "CCC1=[C]C1 + [H] (hydrogen atom)", "enthalpy_of_homolysis_kcal_per_mol": 108.5}
{"bond": "C-H", "radicals_formed": "[CH2]CC1=CC1 + [H] (hydrogen atom)", "enthalpy_of_homolysis_kcal_per_mol": 102.0}
{"bond": "C-C", "radicals_formed": "[CH2]C (ethyl radical) + [C]1=CC1", "enthalpy_of_homolysis_kcal_per_mol": 101.2}
{"bond": "C-H", "radicals_formed": "CCC1=C[CH]1 + [H] (hydrogen atom)", "enthalpy_of_homolysis_kcal_per_mol": 99.1}
{"bond": "C-H", "radicals_formed": "C[CH]C1=CC1 + [H] (hydrogen atom)", "enthalpy_of_homolysis_kcal_per_mol": 83.6}
{"bond": "C-C", "radicals_formed": "[CH3] (methyl radical) + [CH2]C1=CC1", "enthalpy_of_homolysis_kcal_per_mol": 74.4}

## CCC1=CC1CCl

{"bond": "C-H", "radicals_formed": "CCC1=[C]C1CCl + [H] (hydrogen atom)", "enthalpy_of_homolysis_kcal_per_mol": 107.8}
{"bond": "C-H", "radicals_formed": "[CH2]CC1=CC1CCl + [H] (hydrogen atom)", "enthalpy_of_homolysis_kcal_per_mol": 101.9}
{"bond": "C-C", "radicals_formed": "[CH2]C (ethyl radical) + ClCC1[C]=C1", "enthalpy_of_homolysis_kcal_per_mol": 101.6}
{"bond": "C-H", "radicals_formed": "CCC1=C[C]1CCl + [H] (hydrogen atom)", "enthalpy_of_homolysis_kcal_per_mol": 96.5}
{"bond": "C-H", "radicals_formed": "CCC1=CC1[CH]Cl + [H] (hydrogen atom)", "enthalpy_of_homolysis_kcal_per_mol": 94.3}
{"bond": "C-C", "radicals_formed": "CCC1=C[CH]1 + [CH2]Cl", "enthalpy_of_homolysis_kcal_per_mol": 89.6}
{"bond": "C-H", "radicals_formed": "C[CH]C1=CC1CCl + [H] (hydrogen atom)", "enthalpy_of_homolysis_kcal_per_mol": 84.3}
{"bond": "C-Cl", "radicals_formed": "[CH2]C1C=C1CC + [Cl] (chlorine atom)", "enthalpy_of_homolysis_kcal_per_mol": 81.5}
{"bond": "C-C", "radicals_formed": "[CH3] (methyl radical) + [CH2]C1=CC1CCl", "enthalpy_of_homolysis_kcal_per_mol": 75.5}

## CCC1=CC1[SiH3]

{"bond": "C-H", "radicals_formed": "CCC1=[C]C1[SiH3] + [H] (hydrogen atom)", "enthalpy_of_homolysis_kcal_per_mol": 107.8}
{"bond": "C-H", "radicals_formed": "[CH2]CC1=CC1[SiH3] + [H] (hydrogen atom)", "enthalpy_of_homolysis_kcal_per_mol": 102.1}
{"bond": "C-C", "radicals_formed": "[CH2]C (ethyl radical) + [SiH3]C1[C]=C1", "enthalpy_of_homolysis_kcal_per_mol": 101.6}
{"bond": "Si-H", "radicals_formed": "CCC1=CC1[SiH2] + [H] (hydrogen atom)", "enthalpy_of_homolysis_kcal_per_mol": 91.0}
{"bond": "C-H", "radicals_formed": "CCC1=C[C]1[SiH3] + [H] (hydrogen atom)", "enthalpy_of_homolysis_kcal_per_mol": 90.2}
{"bond": "C-Si", "radicals_formed": "CCC1=C[CH]1 + [SiH3]", "enthalpy_of_homolysis_kcal_per_mol": 83.9}
{"bond": "C-H", "radicals_formed": "C[CH]C1=CC1[SiH3] + [H] (hydrogen atom)", "enthalpy_of_homolysis_kcal_per_mol": 82.0}
{"bond": "C-C", "radicals_formed": "[CH3] (methyl radical) + [CH2]C1=CC1[SiH3]", "enthalpy_of_homolysis_kcal_per_mol": 73.0}

## CCC1C=C1CN

{"bond": "C-H", "radicals_formed": "CCC1[C]=C1CN + [H] (hydrogen atom)", "enthalpy_of_homolysis_kcal_per_mol": 107.3}
{"bond": "C-H", "radicals_formed": "[CH2]CC1C=C1CN + [H] (hydrogen atom)", "enthalpy_of_homolysis_kcal_per_mol": 101.3}
{"bond": "N-H", "radicals_formed": "CCC1C=C1C[NH] + [H] (hydrogen atom)", "enthalpy_of_homolysis_kcal_per_mol": 101.2}
{"bond": "C-H", "radicals_formed": "CC[C]1C=C1CN + [H] (hydrogen atom)", "enthalpy_of_homolysis_kcal_per_mol": 98.3}
{"bond": "C-H", "radicals_formed": "C[CH]C1C=C1CN + [H] (hydrogen atom)", "enthalpy_of_homolysis_kcal_per_mol": 94.8}
{"bond": "C-C", "radicals_formed": "CCC1[C]=C1 + [CH2]N", "enthalpy_of_homolysis_kcal_per_mol": 92.7}
{"bond": "C-C", "radicals_formed": "[CH2]C (ethyl radical) + NCC1=C[CH]1", "enthalpy_of_homolysis_kcal_per_mol": 88.6}
{"bond": "C-C", "radicals_formed": "[CH3] (methyl radical) + [CH2]C1C=C1CN", "enthalpy_of_homolysis_kcal_per_mol": 84.9}
{"bond": "C-H", "radicals_formed": "CCC1C=C1[CH]N + [H] (hydrogen atom)", "enthalpy_of_homolysis_kcal_per_mol": 76.8}
{"bond": "C-N", "radicals_formed": "[CH2]C1=CC1CC + [NH2] (amino radical)", "enthalpy_of_homolysis_kcal_per_mol": 70.1}